# Deprotonation enthalpies of CC(=O)C1CC(=O)N([N+](=O)[O-])C1, computed (isolated molecules, 298.15 K, ±0.5 kcal/mol)

ion formed	atom	deprotonation enthalpy (kcal/mol)
[CH2-]C(=O)C1CC(=O)N([N+](=O)[O-])C1	C	345.8
CC(=O)[C-]1CC(=O)N([N+](=O)[O-])C1	C	345.9